## Reaction enthalpies from bond strengths (computed, isolated molecules, 298.15 K, bond dissociation enthalpies in kcal/mol, ±0.6 kcal/mol)

CC(=O)OCOC(=O)CN[N+](=O)[O-] + hydrogen ([H][H]) -> acetic acid (CC(=O)O) + COC(=O)CN[N+](=O)[O-]
Broken: O-C in CC(=O)OCOC(=O)CN[N+](=O)[O-] 90.2, H-H in hydrogen ([H][H]) 104.1
Formed: O-H in acetic acid (CC(=O)O) 109.3, C-H in COC(=O)CN[N+](=O)[O-] 100.3
ΔH = 194.3 - 209.6 = -15.3 kcal/mol